Heats of reaction, computed (isolated molecules, 298.15 K, ±0.7 kcal/mol):

| reaction | heat of reaction (kcal/mol) |
| --- | --- |
| CC(C)(C)C1CCC(S)CC1 + ClCl (chlorine) ⇌ CC(C)(C)C1CCC(S)(Cl)CC1 + Cl (hydrogen chloride) | -30.7 |
| CC(C)(C)C1CCC(S)CC1 + ClCl (chlorine) ⇌ CC(C)(CCl)C1CCC(S)CC1 + Cl (hydrogen chloride) | -27.0 |
| CC(C)C1CCC(Br)CC1 + C (methane) ⇌ CC1CCC(Br)CC1 + CCC (propane) | 2.5 |
| CC(C)C1CCC(Br)CC1 + Cl (hydrogen chloride) ⇌ CC(C)C1CCC(Cl)CC1 + Br (hydrogen bromide) | 1.9 |